A distorted molecule: calculated positions (bohr) and forces (hartree/bohr, ±0.00018); atoms in the order of the SMILES, hydrogens last

CS(=O)(=O)CC(=O)/N=C\B(O)O

Energy above the relaxed shape: 0.1965 hartree

atom x y z Fx Fy Fz
C1 0.379 -1.676 4.159 -0.0383 -0.0887 0.0367
S2 0.569 -3.173 1.396 0.1945 0.0949 0.0449
O3 1.498 -5.530 1.583 0.0451 -0.1347 0.0302
O4 -1.294 -2.714 -0.152 -0.2088 0.0466 -0.1394
C5 3.236 -1.312 -0.094 -0.0585 0.0487 0.0151
C6 2.267 1.508 -1.093 0.0926 -0.0200 0.2267
O7 2.609 3.177 0.822 -0.0267 -0.0460 -0.0992
N8 1.354 1.625 -3.248 0.1573 -0.0089 -0.0083
C9 -0.674 1.867 -4.054 -0.1372 0.0380 -0.0523
B10 -2.830 2.353 -2.328 -0.1491 -0.0038 0.0952
O11 -2.971 3.425 0.330 0.0341 -0.0303 -0.0860
O12 -5.316 1.487 -3.079 0.1490 0.0108 -0.1026
H13 -1.229 -2.602 5.120 0.0113 0.0012 0.0055
H14 -0.108 0.071 3.937 -0.0271 0.1081 -0.0195
H15 2.071 -1.807 5.098 0.0367 -0.0086 0.0258
H16 4.829 -1.288 1.108 0.0140 0.0150 0.0168
H17 3.732 -2.373 -1.595 0.0117 -0.0407 -0.0554
H18 -0.857 2.215 -5.947 -0.0103 -0.0010 -0.0545
H19 -1.179 3.686 0.649 -0.0012 0.0095 0.0148
H20 -6.382 1.563 -1.849 -0.0891 0.0099 0.1056